Spiral of single atoms of H and N, H15N13, computed

Start (Å):
H (-1.02, 0.07, 0.01); N (-0.70, -0.96, -0.03); H (0.10, -1.45, 0.02); N (1.04, -1.25, -0.01); N (1.76, -0.58, 0.04); H (1.88, 0.40, 0.04); H (1.72, 1.34, -0.01); H (0.95, 1.93, -0.02); H (0.06, 2.52, 0.00); N (-0.97, 2.21, 0.09); H (-1.90, 1.88, -0.10); H (-2.56, 1.18, -0.08); H (-2.86, 0.12, 0.13); N (-2.76, -0.77, -0.08); H (-2.56, -1.87, 0.00); H (-1.99, -2.56, 0.04); N (-1.08, -2.94, 0.13); H (-0.25, -3.30, -0.05); N (0.87, -3.40, 0.01); N (1.78, -3.17, 0.08); H (2.59, -2.45, 0.01); N (3.27, -1.70, 0.02); N (3.68, -0.82, 0.06); N (3.76, 0.14, -0.05); N (3.81, 1.17, 0.04); H (3.36, 2.09, -0.03); N (2.80, 2.95, -0.14); H (2.13, 3.61, -0.01)

Relaxed: H4N2, H2N2, H3N, 2 H2N, H2 and 3 N2 (nitrogen)
Energy released: 60.7 eV, ±2%

---

Spiral of single atoms of H and O, H16O12

Start (Å):
O (-0.86, -0.04, -0.07); H (-0.78, -0.95, 0.04); O (0.06, -1.47, -0.09); O (1.12, -1.31, 0.00); O (1.62, -0.58, -0.02); H (2.09, 0.46, 0.12); H (1.51, 1.31, -0.02); H (0.92, 2.04, 0.01); H (-0.00, 2.30, -0.01); H (-1.07, 2.26, 0.01); H (-1.83, 1.90, -0.00); O (-2.44, 1.05, -0.07); O (-2.83, 0.22, 0.11); H (-2.89, -0.73, 0.03); O (-2.52, -1.64, 0.08); O (-2.00, -2.52, 0.09); H (-1.17, -2.95, -0.04); H (-0.23, -3.28, 0.03); H (0.92, -3.34, -0.07); O (1.81, -3.04, -0.05); O (2.58, -2.36, -0.03); H (3.26, -1.72, -0.12); O (3.59, -0.81, 0.01); O (3.74, 0.23, 0.14); H (3.72, 1.18, -0.02); H (3.37, 1.98, 0.09); H (2.82, 2.91, 0.06); H (2.24, 3.60, -0.04)

Relaxed: H2O2, 2 HO2, 2 HO, 2 O2 (oxygen) and 5 H2
Energy released: 6908 kJ/mol, ±2%

Relaxed positions (Å):
O (-0.14, 0.59, 0.48); H (0.52, -0.06, 0.17); O (0.30, -2.44, 1.74); O (1.47, -2.18, 1.67); O (1.87, -1.48, 0.09); H (2.73, -1.09, 0.40); H (-0.21, 3.26, 0.00); H (-0.17, 3.51, -0.69); H (-3.47, 4.57, -1.09); H (-3.42, 3.87, -0.84); H (-1.90, 1.10, -0.16); O (-2.83, 1.32, -0.32); O (-3.45, 0.22, 0.39); H (-3.89, -0.23, -0.34); O (-3.56, -2.88, 0.11); O (-2.41, -3.01, 0.45); H (-0.17, -4.53, -0.28); H (0.42, -4.90, -0.52); H (2.37, -2.90, -0.71); O (2.82, -3.70, -1.09); O (4.06, -3.63, -0.63); H (4.75, -2.33, 0.32); O (5.22, -1.60, 0.81); O (4.31, -0.65, 0.98); H (3.17, 1.62, 0.01); H (2.49, 1.92, -0.06); H (2.74, 4.88, -0.22); H (3.15, 5.46, -0.46)

Heated to 2200 K, 1.5 ps at each temperature: H2O3, H2O2, HO2, 2 O2 (oxygen), HO and 5 H2

---

Tree of single atoms of H, Na and O, Na4H4O4

Start (Å):
O 0.05 0.06 -0.09
H -0.02 1.61 0.06
Na 0.01 3.08 0.01
O -0.09 4.52 0.05
H -0.00 5.99 -0.07
Na -0.02 7.62 -0.01
O -3.22 3.33 -0.05
H -1.67 2.68 0.04
Na 1.65 2.75 -0.03
O 3.10 3.16 -0.15
H -2.16 6.04 0.08
Na 2.16 5.94 -0.03

Relaxed: Na4H4O4
Energy released: 2805 kJ/mol, ±2%

Heated to 2200 K, 1.5 ps at each temperature: Na4H2O3 and H2O